Calculated tautomers (gas phase, 298.15 K, from a machine-learned potential, ±3 kJ/mol)

tautomer A	tautomer B	ΔH (A to B) (kJ/mol)	ΔG (A to B) (kJ/mol)	B at equilibrium (%)
CN(C)c1cc2cccc(C(N)=O)c2[nH]1	CN(C)C1=CC2=CC=CC(C(=N)O)C2=N1	185	185	<1
CN(C)c1cc2cccc(C(N)=O)c2[nH]1	CN(C)c1cc2cccc(C(=N)O)c2[nH]1	56	57	<1
CN(C)c1cc2cccc(C(N)=O)c2[nH]1	CN(C)C1=CC2=CC=CC(C(N)=O)C2=N1	133	132	<1